Calculated positions (Å), displacements from the relaxed shape (Å), forces (eV/Å, ±0.009) and work on the way back, half of force times distance (eV), distorted molecules. Atoms in the order of the SMILES, hydrogens last

O=C[C@@H](C[C@H]1CO1)c1ccc(F)cc1

O1: at (1.547, 2.064, 1.099); moved by (-0.062, -0.104, -0.017); force (23.313, 4.545, 30.140); work (1.215)
C2: at (0.952, 1.951, 0.327); moved by (0.087, 0.001, 0.136); force (-24.207, -2.013, -30.913); work (3.156)
C3: at (0.517, 0.646, -0.319); moved by (-0.003, 0.078, 0.002); force (-0.104, -2.806, -0.552); work (0.110)
C4: at (1.430, -0.518, 0.290); moved by (0.047, 0.003, -0.024); force (-3.828, 0.572, 1.774); work (0.110)
C5: at (2.755, -0.362, -0.155); moved by (-0.055, 0.066, -0.015); force (4.581, -2.667, -0.759); work (0.208)
C6: at (3.756, -1.579, -0.574); moved by (0.183, 0.043, -0.081); force (-9.238, -2.997, 3.060); work (1.034)
O7: at (3.016, -0.894, -1.461); moved by (-0.009, -0.112, 0.054); force (0.684, 4.152, -2.884); work (0.313)
C8: at (-1.004, 0.354, -0.055); moved by (-0.044, 0.007, 0.041); force (7.184, 2.711, 1.178); work (0.124)
C9: at (-1.503, 0.640, 1.136); moved by (-0.005, 0.191, -0.052); force (-5.109, -2.379, 2.876); work (0.289)
C10: at (-2.861, 0.194, 1.458); moved by (-0.010, -0.036, 0.042); force (1.165, 1.778, -1.587); work (0.071)
C11: at (-3.671, -0.108, 0.330); moved by (-0.013, -0.020, -0.009); force (0.325, 0.130, 2.159); work (0.013)
F12: at (-4.999, -0.328, 0.562); moved by (-0.034, -0.027, 0.013); force (0.766, 0.082, -0.331); work (0.016)
C13: at (-3.159, -0.213, -0.937); moved by (0.005, -0.021, 0.012); force (0.412, -0.452, 1.484); work (-0.015)
C14: at (-1.723, -0.060, -1.002); moved by (0.084, -0.091, 0.154); force (-5.715, -2.154, -11.405); work (1.020)
H15: at (0.357, 2.956, -0.255); moved by (0.004, 0.178, 0.073); force (0.884, -1.690, 0.819); work (0.119)
H16: at (0.752, 0.546, -1.405); moved by (0.054, -0.030, -0.004); force (-0.563, 0.866, 0.580); work (0.029)
H17: at (1.372, -0.306, 1.376); moved by (0.033, 0.133, -0.026); force (0.175, -0.594, -0.271); work (0.033)
H18: at (0.957, -1.497, 0.090); moved by (-0.025, -0.003, 0.061); force (0.405, 0.445, -0.031); work (0.007)
H19: at (3.335, 0.436, 0.304); moved by (-0.023, -0.017, 0.132); force (0.034, 0.444, -1.082); work (0.076)
H20: at (4.712, -1.721, -0.314); moved by (0.059, -0.110, 0.111); force (3.800, 0.404, -0.117); work (-0.083)
H21: at (2.990, -2.495, -0.455); moved by (-0.110, 0.097, -0.054); force (2.857, 0.830, 0.652); work (0.134)
H22: at (-0.846, 0.805, 1.894); moved by (0.009, 0.101, -0.127); force (1.467, 1.018, 2.313); work (0.089)
H23: at (-3.318, 0.326, 2.436); moved by (-0.037, 0.019, 0.033); force (0.264, -0.144, -0.214); work (0.010)
H24: at (-3.978, -0.514, -1.593); moved by (-0.148, -0.073, 0.167); force (1.131, 0.125, -0.958); work (0.168)
H25: at (-1.341, -0.079, -2.256); moved by (0.060, -0.028, -0.100); force (-0.684, -0.204, 4.072); work (0.221)

Sum of the work: 8.469 eV. Energy above the relaxed shape: 7.806 eV

CS(=O)(=O)CC(=O)O/N=C\CC(=O)O

C1: at (-0.060, 1.481, 2.308); moved by (-0.048, 0.000, 0.029); force (1.480, 0.591, -2.101); work (0.066)
S2: at (0.881, -0.006, 2.243); moved by (-0.027, 0.010, -0.005); force (0.578, -0.126, 1.869); work (0.013)
O3: at (1.998, 0.196, 1.363); moved by (0.001, 0.050, 0.044); force (-0.102, -0.036, -0.559); work (0.013)
O4: at (1.223, -0.410, 3.596); moved by (0.016, 0.011, 0.009); force (-0.641, 0.139, -1.093); work (0.009)
C5: at (-0.222, -1.270, 1.578); moved by (-0.017, -0.001, -0.011); force (0.479, -0.662, 0.580); work (0.007)
C6: at (-1.250, -0.763, 0.584); moved by (-0.055, 0.016, 0.025); force (5.673, -3.563, -1.552); work (0.204)
O7: at (-2.140, -0.108, 0.827); moved by (0.012, 0.006, 0.009); force (-4.918, 3.309, 1.211); work (0.014)
O8: at (-0.840, -1.190, -0.660); moved by (0.000, 0.010, 0.018); force (-0.924, 0.079, -0.151); work (0.001)
N9: at (-1.874, -0.901, -1.633); moved by (-0.024, -0.023, 0.016); force (1.434, 0.921, -1.549); work (0.040)
C10: at (-1.305, -0.355, -2.679); moved by (0.000, 0.012, 0.002); force (-0.138, -1.065, 2.407); work (0.004)
C11: at (0.142, -0.020, -2.896); moved by (0.000, 0.030, 0.011); force (0.048, -2.689, -0.132); work (0.041)
C12: at (0.777, 0.544, -1.691); moved by (-0.011, -0.017, -0.007); force (-0.555, 3.408, 3.114); work (0.037)
O13: at (0.284, 1.500, -1.016); moved by (-0.008, 0.038, 0.037); force (1.177, -2.829, -2.226); work (0.100)
O14: at (1.927, -0.015, -1.359); moved by (-0.024, -0.002, 0.036); force (-0.501, -0.896, -2.063); work (0.030)
H15: at (0.603, 2.188, 2.817); moved by (-0.026, 0.006, 0.009); force (-0.153, -0.159, -0.030); work (-0.001)
H16: at (-0.955, 1.330, 2.829); moved by (-0.016, 0.011, 0.009); force (-1.250, -0.193, 0.655); work (-0.012)
H17: at (-0.197, 1.806, 1.233); moved by (-0.006, -0.001, -0.025); force (-0.054, -0.276, 1.254); work (0.015)
H18: at (0.483, -2.063, 1.223); moved by (0.027, -0.021, 0.018); force (-0.756, 0.714, 0.040); work (0.017)
H19: at (-0.776, -1.645, 2.448); moved by (-0.009, -0.012, 0.002); force (0.226, 0.138, -0.185); work (0.002)
H20: at (-1.972, -0.158, -3.462); moved by (0.050, 0.010, 0.007); force (-0.958, 0.174, -0.922); work (0.026)
H21: at (0.683, -0.976, -3.230); moved by (0.004, -0.024, -0.034); force (-0.654, 1.293, 0.585); work (0.027)
H22: at (0.187, 0.637, -3.718); moved by (-0.033, -0.029, 0.007); force (0.221, 1.032, -0.820); work (0.021)
H23: at (2.206, 0.286, -0.513); moved by (0.000, 0.006, -0.015); force (0.289, 0.697, 1.671); work (0.010)

Sum of the work: 0.686 eV. Energy above the relaxed shape: 0.685 eV

CP(C)CSSCCO

C1: at (2.043, -0.374, 1.508); moved by (0.000, 0.000, 0.000); force (1.813, 0.277, 2.859); work (0.000)
P2: at (1.021, -0.723, 0.217); moved by (0.089, 0.030, 0.112); force (-3.206, -1.182, -4.022); work (0.386)
C3: at (1.245, -2.553, -0.077); moved by (0.000, 0.000, 0.000); force (0.382, 0.479, 0.458); work (0.000)
C4: at (-0.684, -0.875, 0.983); moved by (0.000, 0.000, 0.000); force (0.627, 0.235, 0.260); work (0.000)
S5: at (-1.306, 0.681, 1.705); moved by (0.000, 0.000, 0.000); force (-0.062, -0.005, 0.069); work (0.000)
S6: at (-0.419, 2.202, 0.691); moved by (0.000, 0.000, 0.000); force (-0.013, 0.029, 0.020); work (0.000)
C7: at (-1.517, 2.496, -0.721); moved by (0.000, 0.000, 0.000); force (0.003, -0.004, -0.015); work (0.000)
C8: at (-1.488, 1.400, -1.770); moved by (0.000, 0.000, 0.000); force (-0.002, 0.011, 0.000); work (0.000)
O9: at (-0.223, 1.253, -2.370); moved by (0.000, 0.000, 0.000); force (0.010, -0.058, 0.035); work (0.000)
H10: at (3.076, -0.488, 1.179); moved by (0.000, 0.000, 0.000); force (0.047, 0.035, 0.064); work (0.000)
H11: at (1.898, 0.656, 1.825); moved by (0.000, 0.000, 0.000); force (0.059, 0.034, 0.061); work (0.000)
H12: at (1.863, -1.040, 2.353); moved by (0.000, 0.000, 0.000); force (0.193, 0.070, 0.240); work (0.000)
H13: at (1.179, -3.083, 0.875); moved by (0.000, 0.000, 0.000); force (0.023, -0.147, -0.021); work (0.000)
H14: at (0.529, -2.980, -0.776); moved by (0.000, 0.000, 0.000); force (-0.083, 0.293, 0.023); work (0.000)
H15: at (2.242, -2.695, -0.491); moved by (0.000, 0.000, 0.000); force (0.025, -0.093, 0.010); work (0.000)
H16: at (-1.421, -1.274, 0.285); moved by (0.000, 0.000, 0.000); force (0.267, 0.027, -0.146); work (0.000)
H17: at (-0.601, -1.560, 1.830); moved by (0.000, 0.000, 0.000); force (-0.118, -0.015, 0.062); work (0.000)
H18: at (-1.149, 3.428, -1.153); moved by (0.000, 0.000, 0.000); force (-0.003, 0.008, 0.000); work (0.000)
H19: at (-2.527, 2.653, -0.343); moved by (0.000, 0.000, 0.000); force (0.003, -0.004, 0.003); work (0.000)
H20: at (-1.837, 0.461, -1.328); moved by (0.000, 0.000, 0.000); force (0.001, -0.012, 0.007); work (0.000)
H21: at (-2.185, 1.664, -2.566); moved by (0.000, 0.000, 0.000); force (0.005, 0.007, 0.001); work (0.000)
H22: at (0.347, 0.784, -1.744); moved by (0.000, 0.000, 0.000); force (0.031, 0.017, 0.031); work (0.000)

Sum of the work: 0.386 eV. Energy above the relaxed shape: 0.352 eV

CC(=O)[C@@H]1C=C([C@@H]2CO2)C1

C1: at (1.122, -0.487, -3.180); moved by (0.019, -0.066, -0.048); force (1.350, 3.883, 3.067); work (0.189)
C2: at (0.508, -0.844, -1.855); moved by (0.082, 0.051, 0.016); force (-1.270, -4.612, -0.806); work (0.176)
O3: at (0.522, -2.057, -1.508); moved by (-0.010, -0.022, -0.032); force (0.429, 2.732, -0.253); work (0.028)
C4: at (-0.344, 0.125, -1.140); moved by (0.023, -0.027, -0.017); force (0.171, 1.157, -0.049); work (0.013)
C5: at (0.460, 0.955, -0.174); moved by (-0.027, -0.033, 0.001); force (6.276, 5.266, -6.557); work (0.175)
C6: at (-0.092, 0.617, 0.868); moved by (0.067, 0.058, -0.050); force (-4.941, -3.057, 8.307); work (0.462)
C7: at (-0.075, 0.881, 2.373); moved by (-0.048, 0.053, 0.023); force (2.757, -0.393, -1.071); work (0.089)
C8: at (-0.476, -0.196, 3.384); moved by (-0.030, -0.024, 0.047); force (0.369, 1.046, -1.677); work (0.057)
O9: at (-1.265, 0.983, 3.061); moved by (-0.003, 0.017, -0.012); force (-0.527, -0.152, 0.536); work (0.004)
C10: at (-1.037, -0.282, 0.140); moved by (0.084, 0.043, -0.011); force (-1.440, -3.688, 1.037); work (0.145)
H11: at (0.392, -0.231, -3.884); moved by (0.047, 0.033, 0.017); force (-1.130, -0.040, -1.142); work (0.037)
H12: at (1.637, 0.553, -2.947); moved by (0.040, 0.016, 0.019); force (-0.589, -1.840, -0.766); work (0.034)
H13: at (1.846, -1.181, -3.467); moved by (0.028, -0.019, 0.008); force (0.829, -1.078, -0.624); work (-0.019)
H14: at (-1.032, 0.683, -1.785); moved by (-0.070, -0.057, 0.040); force (0.508, 0.013, -0.269); work (0.024)
H15: at (1.304, 1.714, -0.330); moved by (-0.010, 0.049, 0.015); force (-1.137, -1.153, -0.047); work (0.023)
H16: at (0.807, 1.582, 2.591); moved by (0.071, 0.040, -0.048); force (-1.551, -0.793, 0.365); work (0.080)
H17: at (-0.873, -1.138, 2.971); moved by (-0.025, -0.023, -0.016); force (0.196, 0.612, 0.433); work (0.013)
H18: at (0.015, -0.187, 4.357); moved by (-0.014, -0.004, 0.048); force (-0.302, -0.016, -0.274); work (0.004)
H19: at (-2.088, -0.004, 0.197); moved by (0.075, 0.010, -0.001); force (-0.034, 0.101, -0.042); work (0.001)
H20: at (-0.976, -1.431, 0.336); moved by (0.055, -0.037, 0.007); force (0.037, 2.008, -0.169); work (0.037)

Sum of the work: 1.571 eV. Energy above the relaxed shape: 1.557 eV